## Enthalpies of isomers (calculated, isolated molecules, 298.15 K)

### C12H13NO4 (±3 kJ/mol)

isomer	ΔH relative to the lowest isomer listed (kJ/mol)
CC(=O)O[C@H]1C(=O)OC[C@H]1c1ccc(N)cc1	0
CC(=O)OCC(=O)C(=O)Cc1ccc(N)cc1	56
CO[C@](Cc1ccccc1C)(OC#N)C(=O)O	144
COc1ccc(/C=N/OC(=O)CC(C)=O)cc1	234
CCCC(=O)C(=O)Cc1ccc([N+](=O)[O-])cc1	332

### C15H14N4O (±1.3 kJ/mol)

isomer	ΔH relative to the lowest isomer listed (kJ/mol)
N#Cc1cnc2ccc(/N=C/N3CC(CO)C3)cc2c1	0
N#Cc1cnc2ccc(/N=C\N3CC(CO)C3)cc2c1	11